Calculated geometry (gas phase, Å, at the energy minimum):

13
C5H7N
H 0.4309 0.6899 -0.8893
N 2.1291 -0.5413 -0.3799
H -1.7905 -1.0710 1.5014
C -0.1609 -1.0481 0.1814
H -2.3050 3.0199 0.3977
C -1.9809 2.0156 0.5100
C -1.2019 -0.4836 0.8095
H 0.0780 -2.0820 0.3953
H 2.7527 -0.1560 -1.0758
H 2.3022 -0.0362 0.4794
C 0.7355 -0.3555 -0.7906
H 0.6189 -0.8246 -1.7699
C -1.6082 0.8728 0.6308

Structure: C#C/C=C\CN